**Reaction enthalpies from bond strengths, computed (gas phase, 298.15 K, bond dissociation enthalpies in kJ/mol, machine-learned potential, ±2 kJ/mol)**

FC(F)(F)c1ccc(C2CC2)[nH]1 + Cl → FC(F)(F)c1ccc(C2CC2Cl)[nH]1 + [H][H]: ΔH 68 kJ/mol
  broken: C-H in FC(F)(F)c1ccc(C2CC2)[nH]1 457, Cl-H in Cl 431
  formed: C-Cl in FC(F)(F)c1ccc(C2CC2Cl)[nH]1 385, H-H in [H][H] 435